## Bond strengths, computed (gas phase, 298.15 K, some bonds left out, machine-learned potential, ±2 kJ/mol)

### NCc1cc(S)on1

bond,radicals formed,bond dissociation enthalpy (kJ/mol)
C-H,NCc1[c]c(S)on1 + [H] (hydrogen atom),509.7
N-H,[NH]Cc1cc(S)on1 + [H] (hydrogen atom),421.0
C-S,NCc1c[c]on1 + [SH] (sulfanyl radical),388.5
C-H,N[CH]c1cc(S)on1 + [H] (hydrogen atom),348.9
S-H,NCc1cc([S])on1 + [H] (hydrogen atom),327.4

### C#CC(N)C(=O)NCC=C

bond,radicals formed,bond dissociation enthalpy (kJ/mol)
C-H,[C]#CC(N)C(=O)NCC=C + [H] (hydrogen atom),558.6
C-H,[CH]=CCNC(=O)C(N)C#C + [H] (hydrogen atom),468.1
C-C,[C]#C + C=CCNC(=O)[CH]N,458.0
C-H,C#CC(N)C(=O)NC[C]=C + [H] (hydrogen atom),457.9
N-H,C#CC(N)C(=O)[N]CC=C + [H] (hydrogen atom),454.2
N-H,C#CC([NH])C(=O)NCC=C + [H] (hydrogen atom),425.4
C-N,C#CC(N)[C]=O + C=CC[NH],415.5
C-C,C#CC(N)C(=O)N[CH2] + [CH]=C (vinyl radical),391.7
C-N,C#CC(N)C([NH])=O + [CH2]C=C (allyl radical),346.4
C-H,C#CC(N)C(=O)N[CH]C=C + [H] (hydrogen atom),331.5
C-H,C#C[C](N)C(=O)NCC=C + [H] (hydrogen atom),299.6
C-N,C#C[CH]C(=O)NCC=C + [NH2] (amino radical),296.7
C-C,C#C[CH]N + C=CCN[C]=O,289.9